**Conformers of CCc1cnnc(C(F)F)c1, computed (isolated molecules, atoms numbered as in the SMILES, hydrogens last, from a machine-learned potential, ±0.1 kcal/mol)**

conformer: shape | ΔE (kcal/mol)
- 1: C1-C2-C3-C4 -89°; N6-C7-C8-F9 120° | 0.00
- 2: C1-C2-C3-C4 81°; N6-C7-C8-F9 117° | 0.01
- 3: C1-C2-C3-C4 -175°; N6-C7-C8-F9 122° | 0.24
- 4: C1-C2-C3-C4 -13°; N6-C7-C8-F9 122° | 0.90